Calculated dissociation curves (isolated molecules, molecules kept rigid in the shapes that they have in contact, zero with the same shapes far apart, machine-learned potential, ±0.1 kcal/mol)

COC[C@@H]1CS1 and chlorobenzene (Clc1ccccc1), S···C

| distance (Å) | interaction energy (kcal/mol) |
| --- | --- |
| 3.39 | -2.0 |
| 3.59 | -4.0 |
| 3.79 | -4.5 |
| 3.99 | -4.2 |
| 4.19 | -3.7 |
| 4.49 | -2.8 |
| 4.79 | -2.1 |
| 5.29 | -1.2 |
| 5.79 | -0.8 |
| 6.79 | -0.3 |
| 7.79 | -0.1 |
| 9.79 | 0.0 |

phenol (Oc1ccccc1) and nitromethane (C[N+](=O)[O-]), H···O

| distance (Å) | interaction energy (kcal/mol) |
| --- | --- |
| 1.59 | -3.4 |
| 1.79 | -6.9 |
| 1.99 | -7.7 |
| 2.19 | -7.2 |
| 2.39 | -6.4 |
| 2.69 | -4.9 |
| 2.99 | -3.7 |
| 3.49 | -2.3 |
| 3.99 | -1.4 |
| 4.99 | -0.6 |
| 5.99 | -0.3 |
| 7.99 | -0.1 |

formaldehyde (C=O) and dimethyl sulfoxide (CS(C)=O), C···S

| distance (Å) | interaction energy (kcal/mol) |
| --- | --- |
| 3.59 | -3.2 |
| 3.79 | -5.9 |
| 3.99 | -6.6 |
| 4.19 | -6.2 |
| 4.39 | -5.5 |
| 4.69 | -4.3 |
| 4.99 | -3.3 |
| 5.49 | -2.2 |
| 5.99 | -1.4 |
| 6.99 | -0.7 |
| 7.99 | -0.4 |
| 9.99 | -0.2 |

NS(=O)(=O)C[SiH3] and toluene (Cc1ccccc1), S···C

| distance (Å) | interaction energy (kcal/mol) |
| --- | --- |
| 3.26 | -3.5 |
| 3.46 | -6.4 |
| 3.66 | -7.1 |
| 3.86 | -6.7 |
| 4.06 | -5.9 |
| 4.36 | -4.6 |
| 4.66 | -3.4 |
| 5.16 | -2.1 |
| 5.66 | -1.3 |
| 6.66 | -0.6 |
| 7.66 | -0.3 |
| 9.66 | -0.1 |